**Deprotonation enthalpies (computed, isolated molecules, 298.15 K, ±0.4 kcal/mol)**

NC(O)CC1CC1:

{"ion_formed": "NC([O-])CC1CC1", "atom": "O", "deprotonation_enthalpy_kcal_per_mol": 369.8}
{"ion_formed": "[NH-]C(O)CC1CC1", "atom": "N", "deprotonation_enthalpy_kcal_per_mol": 382.2}

NC(O)CCCO:

{"ion_formed": "NC(O)CCC[O-]", "atom": "O", "deprotonation_enthalpy_kcal_per_mol": 353.8}
{"ion_formed": "NC([O-])CCCO", "atom": "O", "deprotonation_enthalpy_kcal_per_mol": 355.4}
{"ion_formed": "[NH-]C(O)CCCO", "atom": "N", "deprotonation_enthalpy_kcal_per_mol": 374.3}

NC(O)CCCl:

{"ion_formed": "NC([O-])CCCl", "atom": "O", "deprotonation_enthalpy_kcal_per_mol": 362.3}
{"ion_formed": "[NH-]C(O)CCCl", "atom": "N", "deprotonation_enthalpy_kcal_per_mol": 376.4}